**Electron affinities of radicals (computed, gas phase, 298.15 K, machine-learned potential, ±0.5 kcal/mol)**

radical: anion; electron affinity (kcal/mol)
[CH2]C(=O)NC1CC(Br)CO1: [CH2-]C(=O)NC1CC(Br)CO1; 42.8
NCN(Cn1nnc2c(C=O)cccc21)C1CC[C](C(=O)O)C1: NCN(Cn1nnc2c(C=O)cccc21)C1CC[C-](C(=O)O)C1; 45.6
CC(=O)CNC(=O)[CH]Cl: CC(=O)CNC(=O)[CH-]Cl; 46.2
CC(=O)[CH]NC(=O)CCl: CC(=O)[CH-]NC(=O)CCl; 46.4
[NH]CN(Cn1nnc2c(C=O)cccc21)C1CCC(C(=O)O)C1: [NH-]CN(Cn1nnc2c(C=O)cccc21)C1CCC(C(=O)O)C1; 47.6
[CH2]C(=O)CNC(=O)CCl: [CH2-]C(=O)CNC(=O)CCl; 56.0
CS(=O)(=O)[C]1CC(=O)N(F)C1: CS(=O)(=O)[C-]1CC(=O)N(F)C1; 62.8
[CH2]S(=O)(=O)C1CC(=O)N(F)C1: [CH2-]S(=O)(=O)C1CC(=O)N(F)C1; 68.2
CS(=O)(=O)C1[CH]C(=O)N(F)C1: CS(=O)(=O)C1[CH-]C(=O)N(F)C1; 68.9
CC(=O)[N]C1CC(Br)CO1: CC(=O)[N-]C1CC(Br)CO1; 71.9
CC(=O)C[N]C(=O)CCl: CC(=O)C[N-]C(=O)CCl; 79.3
NCN(Cn1nnc2c(C=O)cccc21)C1CCC(C([O])=O)C1: NCN(Cn1nnc2c(C=O)cccc21)C1CCC(C(=O)[O-])C1; 93.1